Reaction thermochemistry (calculated, gas phase, 298.15 K, ±0.8 kcal/mol):

reaction	heat of reaction (kcal/mol)	ΔG (kcal/mol)	log10 K
CC(=O)NC1C=C1Cc1ccccc1 + ClCl ⇌ CC(=O)NC1C=C1Cc1ccccc1Cl + Cl	-30.1	-29.2	21.4
COC(=O)C(N)C(=O)OCSC + ClCl ⇌ CSCOC(=O)C(N)C(=O)OCCl + Cl	-27.9	-26.8	19.7
CC(=O)C1C=C(CC(=O)O)C1 + O ⇌ CC(O)(O)C1C=C(CC(=O)O)C1	-6.8	5.6	-4.1